**Binding of pairs of molecules (computed, gas phase, best geometry found, against the relaxed molecules far apart, ±0.4 kJ/mol)**

| pair | interaction energy (kJ/mol) | closest contact |
| --- | --- | --- |
| hydronium ([OH3+]) with nitrogen (N#N) | -46 | H···N 1.70 Å |
| O=C(C[SiH3])NO with chlorobenzene (Clc1ccccc1) | -26 | H···C 2.56 Å |

6
[OH3+] and N#N, interaction energy -46 kJ/mol
O -0.7701 0.7954 -0.1999
H -0.1343 0.0396 -0.0102
H -0.5751 1.2503 -1.0360
H -0.8411 1.4256 0.5361
N 1.4691 -2.2004 0.4383
N 0.8515 -1.3106 0.2717

25
O=C(C[SiH3])NO and Clc1ccccc1, interaction energy -26 kJ/mol
O -2.2262 0.8178 -1.3883
C -1.0614 0.4628 -1.2586
C 0.1134 1.3833 -1.3318
Si 0.3109 2.0988 -3.0641
N -0.7661 -0.8643 -1.1331
O -1.8855 -1.6788 -0.9359
H -0.0532 2.2058 -0.6354
H 1.0346 0.8743 -1.0445
H 1.5364 2.9200 -3.0864
H 0.4444 0.9954 -4.0329
H -0.8503 2.9332 -3.4089
H -0.0248 -1.1296 -0.4996
H -2.6059 -1.0253 -1.0291
Cl 1.7478 1.9552 1.9505
C 1.0425 0.3739 1.9267
C -0.2977 0.2202 2.2618
C -0.8573 -1.0522 2.2402
C -0.0862 -2.1551 1.8870
C 1.2529 -1.9836 1.5506
C 1.8269 -0.7143 1.5667
H -0.8873 1.0841 2.5305
H -1.9011 -1.1783 2.4872
H -0.5307 -3.1389 1.8597
H 1.8576 -2.8360 1.2751
H 2.8665 -0.5684 1.3127